**Calculated effects of one substituent (isolated molecules, 298.15 K, ±0.6 kcal/mol)**

Deprotonation enthalpy

substituent: molecule | product | deprotonation enthalpy (kcal/mol)
nitro: N#CCC(O)C[N+](=O)[O-] | N#CCC(O)[CH-][N+](=O)[O-] | 336.5
formyl: N#CCC(O)CC=O | N#CCC(O)[CH-]C=O | 344.2
acetyl: CC(=O)CC(O)CC#N | CC(=O)[CH-]C(O)CC#N | 347.2
carboxy: N#CCC(O)CC(=O)O | N#CCC(O)[CH-]C(=O)O | 350.6
methylsulfonyl: CS(=O)(=O)CC(O)CC#N | CS(=O)(=O)[CH-]C(O)CC#N | 352.4
cyano: N#CCC(O)CC#N | N#C[CH-]C(O)CC#N | 353.0
methoxycarbonyl: COC(=O)CC(O)CC#N | COC(=O)[CH-]C(O)CC#N | 353.5
carbamoyl: N#CCC(O)CC(N)=O | N#CCC(O)[CH-]C(N)=O | 356.7

Hydrolysis of the C(=O)-N bond with O

substituent: molecule | product | reaction enthalpy (kcal/mol)
bromo: CP(C)(=O)CC(=O)NCBr | CP(C)(=O)CC(=O)O + NCBr | 5.8
nitro: CP(C)(=O)CC(=O)NC[N+](=O)[O-] | CP(C)(=O)CC(=O)O + NC[N+](=O)[O-] | 8.9
vinyl: C=CCNC(=O)CP(C)(C)=O | C=CCN + CP(C)(=O)CC(=O)O | 8.9
mercapto: CP(C)(=O)CC(=O)NCS | CP(C)(=O)CC(=O)O + NCS | 9.2
H: CNC(=O)CP(C)(C)=O | CN + CP(C)(=O)CC(=O)O | 9.5
dimethylamino: CN(C)CNC(=O)CP(C)(C)=O | CN(C)CN + CP(C)(=O)CC(=O)O | 9.6
methyl: CCNC(=O)CP(C)(C)=O | CCN + CP(C)(=O)CC(=O)O | 9.8
hydroxymethyl: CP(C)(=O)CC(=O)NCCO | CP(C)(=O)CC(=O)O + NCCO | 11.7

Proton affinity

substituent: molecule | product | proton affinity (kcal/mol)
bromo: O=C(OC[N+](=O)[O-])C(O)Br | O=C(OC[N+](=O)[O-])C([OH2+])Br | 172.5
methylsulfonyl: CS(=O)(=O)C(O)C(=O)OC[N+](=O)[O-] | CS(=O)(=O)C([OH2+])C(=O)OC[N+](=O)[O-] | 181.7
ethynyl: C#CC(O)C(=O)OC[N+](=O)[O-] | C#CC([OH2+])C(=O)OC[N+](=O)[O-] | 181.9
formyl: O=CC(O)C(=O)OC[N+](=O)[O-] | O=CC([OH2+])C(=O)OC[N+](=O)[O-] | 183.9
hydroxy: O=C(OC[N+](=O)[O-])C(O)O | O=C(OC[N+](=O)[O-])C(O)[OH2+] | 186.3
carboxy: O=C(O)C(O)C(=O)OC[N+](=O)[O-] | O=C(O)C([OH2+])C(=O)OC[N+](=O)[O-] | 186.7
isopropyl: CC(C)C(O)C(=O)OC[N+](=O)[O-] | CC(C)C([OH2+])C(=O)OC[N+](=O)[O-] | 186.8
hydroxymethyl: O=C(OC[N+](=O)[O-])C(O)CO | O=C(OC[N+](=O)[O-])C([OH2+])CO | 189.6